Enthalpies of isomers, computed (isolated molecules, 298.15 K)

C13H15FOS (±0.7 kcal/mol)

isomer,relative enthalpy (kcal/mol)
C[S@@](=O)[C@H]1C=CCC[C@@H]1c1ccc(F)cc1,10.0
C=C[C@@H](S/C=C\COC)c1ccc(F)cc1,31.1
Fc1ccc(COC(=S)CC2CCC2)cc1,14.0
C=C[C@@H](CF)S/C=C/c1ccc(OC)cc1,26.2
O=C(CC1CCC1)SCc1ccc(F)cc1,0.0

C15H13Cl (±0.3 kcal/mol)

isomer,relative enthalpy (kcal/mol)
Clc1ccc(C/C=C\c2ccccc2)cc1,1.9
Clc1ccc(C/C=C/c2ccccc2)cc1,0.0